Reaction energies, computed (gas phase, 298.15 K, from a machine-learned potential, ±0.8 kcal/mol)

reaction: type, reaction enthalpy (kcal/mol), ΔG (kcal/mol)
- COC(=O)c1ccc2c(C(C)O)c[nH]c2c1 ⇌ COC(=O)c1ccc2c(C(C)=O)c[nH]c2c1 + [H][H]: reverse of the hydrogenation of the C=O bond, 9.9, 1.0
- COC(=O)c1cc2[nH]cc(C(C)=O)c2cc1[N+](=O)[O-] + O ⇌ COC(=O)c1ccc2c(C(C)=O)c[nH]c2c1 + O[N+](=O)[O-]: reverse of the nitration of the aromatic ring with nitric acid, 23.9, 22.4
- COC(=O)c1ccc2c(C(C)=O)c(Cl)[nH]c2c1 + Cl ⇌ COC(=O)c1ccc2c(C(C)=O)c[nH]c2c1 + ClCl: reverse of the chlorination of the aromatic ring, 26.1, 25.1
- CN=C(C)c1c[nH]c2cc(C(=O)OC)ccc12 + O ⇌ COC(=O)c1ccc2c(C(C)=O)c[nH]c2c1 + CN: reverse of the imine formation with methylamine, -0.8, -1.9
- CS(=O)(=O)c1cc(S)ncc1[N+](=O)[O-] + O ⇌ CS(=O)(=O)c1ccnc(S)c1 + O[N+](=O)[O-]: reverse of the nitration of the aromatic ring with nitric acid, 21.5, 19.8
- O=S(=O)(CCl)c1ccnc(S)c1 + Cl ⇌ CS(=O)(=O)c1ccnc(S)c1 + ClCl: reverse of the chlorination of a saturated carbon, 22.6, 21.9
- CS(=O)(=O)c1ccnc(S)c1Cl + Cl ⇌ CS(=O)(=O)c1ccnc(S)c1 + ClCl: reverse of the chlorination of the aromatic ring, 25.2, 24.2
- CS(=O)(=O)c1ccnc(S)c1[N+](=O)[O-] + O ⇌ CS(=O)(=O)c1ccnc(S)c1 + O[N+](=O)[O-]: reverse of the nitration of the aromatic ring with nitric acid, 19.7, 17.8
- COc1ccc(CPC(O)OC)cc1 ⇌ COc1ccc(CPC=O)cc1 + CO: reverse of the addition of methanol to the carbonyl group, 11.0, -2.1
- COc1ccc(CPC=O)cc1Cl + Cl ⇌ COc1ccc(CPC=O)cc1 + ClCl: reverse of the chlorination of the aromatic ring, 27.8, 27.1
- COc1ccc(CPC(O)O)cc1 ⇌ COc1ccc(CPC=O)cc1 + O: reverse of the hydration of the carbonyl group, 5.3, -6.1
- COc1ccc(CPC(O)C#N)cc1 ⇌ COc1ccc(CPC=O)cc1 + C#N: reverse of the addition of hydrogen cyanide to the carbonyl group, 13.9, 2.6
- C#CCNc1cccc(C)c1 + CN ⇌ C#CCNc1cccc(CN)c1 + C: reverse of the exchange of groups with methane, -4.3, -1.8
- C#CCNc1cccc(C(N)Cl)c1 + Cl ⇌ C#CCNc1cccc(CN)c1 + ClCl: reverse of the chlorination of a saturated carbon, 34.0, 32.8
- C#CC + CNc1cccc(CN)c1 ⇌ C#CCNc1cccc(CN)c1 + C: reverse of the exchange of groups with methane, -1.3, 0.0
- C#CCNc1cccc(CN)c1[N+](=O)[O-] + O ⇌ C#CCNc1cccc(CN)c1 + O[N+](=O)[O-]: reverse of the nitration of the aromatic ring with nitric acid, 29.7, 27.3
- CC(C)(C)COC(=O)C(=O)S(C)(=O)=O + [H][H] ⇌ CC(C)(C)COC(=O)C(O)S(C)(=O)=O: reverse of the loss of hydrogen from the alcohol, -30.0, -20.4
- CC(C)(C)COC(=O)C(O)S(=O)(=O)CCl + Cl ⇌ CC(C)(C)COC(=O)C(O)S(C)(=O)=O + ClCl: reverse of the chlorination of a saturated carbon, 21.3, 20.7
- CC(C)C + CCOC(=O)C(O)S(C)(=O)=O ⇌ CC(C)(C)COC(=O)C(O)S(C)(=O)=O + C: reverse of the exchange of groups with methane, -6.2, -3.6
- CC + CC(C)COC(=O)C(O)S(C)(=O)=O ⇌ CC(C)(C)COC(=O)C(O)S(C)(=O)=O + C: reverse of the exchange of groups with methane, -5.7, -4.4